Calculated positions (Å) and forces (eV/Å, ±0.009), a distorted molecule. Atoms in the order of the SMILES, hydrogens last

**CO/C(CC1CCC1)=N\Cc1cccs1**

Energy above the relaxed shape: 0.548 eV

Positions:
C1 -0.731 -0.425 -3.046
O2 -0.248 -1.043 -1.816
C3 -0.672 -0.661 -0.604
C4 -1.623 0.524 -0.584
C5 -1.966 0.923 0.819
C6 -2.771 2.232 1.076
C7 -1.916 2.529 2.279
C8 -0.806 1.610 1.732
N9 -0.275 -1.238 0.474
C10 0.644 -2.369 0.308
C11 2.054 -1.866 0.216
C12 2.939 -1.977 -0.822
C13 4.182 -1.327 -0.598
C14 4.211 -0.730 0.655
S15 2.753 -0.910 1.493
H16 -1.804 -0.450 -3.101
H17 -0.386 0.615 -3.034
H18 -0.279 -0.975 -3.803
H19 -2.546 0.258 -1.034
H20 -1.182 1.337 -1.059
H21 -2.360 0.083 1.395
H22 -3.863 2.105 1.229
H23 -2.604 2.940 0.246
H24 -1.651 3.611 2.426
H25 -2.323 2.184 3.193
H26 -0.254 0.976 2.347
H27 -0.121 2.112 1.080
H28 0.525 -2.979 1.170
H29 0.442 -2.939 -0.613
H30 2.684 -2.522 -1.737
H31 5.049 -1.324 -1.324
H32 5.059 -0.184 1.032

Forces:
C1 0.171 1.146 2.591
O2 0.209 -0.630 -1.125
C3 -0.321 0.442 0.758
C4 0.178 -1.600 2.164
C5 1.251 0.948 1.711
C6 -1.131 -0.702 -0.949
C7 1.337 1.901 -0.190
C8 -2.123 -0.143 -1.722
N9 -0.523 0.334 -1.080
C10 0.229 0.804 -0.951
C11 0.336 0.342 0.217
C12 -0.238 -0.366 -0.546
C13 0.877 0.175 0.104
C14 0.745 -0.194 -1.467
S15 -0.453 -0.382 -0.051
H16 -0.419 -0.127 -0.085
H17 -0.124 -0.215 -0.352
H18 0.655 -0.822 -1.297
H19 -0.793 -0.263 -0.993
H20 0.678 1.418 -1.135
H21 -0.103 0.095 -0.170
H22 0.582 0.203 -0.125
H23 -0.059 -0.164 0.376
H24 -0.155 -0.943 -0.082
H25 -0.472 -0.531 0.829
H26 0.666 -0.996 1.203
H27 0.356 0.542 -0.382
H28 -0.107 -0.673 0.628
H29 0.008 0.038 0.373
H30 0.117 0.248 0.398
H31 -1.227 0.033 1.056
H32 -0.149 0.084 0.295